**Calculated tautomers (isolated molecules, 298.15 K, ±0.5 kcal/mol)**

| tautomer A | tautomer B | ΔH (A to B) (kcal/mol) | ΔG (A to B) (kcal/mol) | B at equilibrium (%) |
| --- | --- | --- | --- | --- |
| CC(C=CO)Cc1ccccc1 | CC(CC=O)Cc1ccccc1 | -7.3 | -7.7 | >99 |